# Calculated bonds broken and formed (gas phase, 298.15 K, bond dissociation enthalpies in kJ/mol, machine-learned potential, ±1.8 kJ/mol)

NCOCC=O + methane (C) -> CC(N)OCC=O + hydrogen ([H][H]); broken C-H in NCOCC=O 397.5, C-H in methane (C) 438.0; formed C-C in CC(N)OCC=O 364.2, H-H in hydrogen ([H][H]) 435.4; ΔH 835.5 - 799.6 = 35.9 kJ/mol